Conformers (calculated, gas phase, atoms numbered as in the SMILES, hydrogens last, ±0.4 kJ/mol):

COCO[C@H]1C[C@@H](C(F)(F)F)S[C@]2(C(F)F)CCCC[C@H]12

conformer,shape,energy above the lowest (kJ/mol)
1,C1-O2-C3-O4 74°; O2-C3-O4-C5 71°; C3-O4-C5-C6 84°; C6-C7-C8-F9 -62°; S12-C13-C14-F15 77°; O4 on C5 equatorial; C8 on C7 equatorial; C14 on C13 equatorial; C17 on C13 axial; C20 on C21 equatorial; S12 on C13 equatorial; C14 on C13 axial; C5 on C21 axial,0.0
2,C1-O2-C3-O4 179°; O2-C3-O4-C5 -66°; C3-O4-C5-C6 104°; C6-C7-C8-F9 58°; S12-C13-C14-F15 -55°; O4 on C5 equatorial; C8 on C7 equatorial; C14 on C13 equatorial; C17 on C13 axial; C20 on C21 equatorial; S12 on C13 equatorial; C14 on C13 axial; C5 on C21 axial,8.5
3,C1-O2-C3-O4 -71°; O2-C3-O4-C5 -70°; C3-O4-C5-C6 98°; C6-C7-C8-F9 63°; S12-C13-C14-F15 -179°,12.0
4,C1-O2-C3-O4 -70°; O2-C3-O4-C5 -71°; C3-O4-C5-C6 98°; C6-C7-C8-F9 63°; S12-C13-C14-F15 -172°,12.7
5,C1-O2-C3-O4 178°; O2-C3-O4-C5 -64°; C3-O4-C5-C6 -42°; C6-C7-C8-F9 -62°; S12-C13-C14-F15 66°; O4 on C5 equatorial; C8 on C7 equatorial; C14 on C13 equatorial; C17 on C13 axial; C20 on C21 equatorial; S12 on C13 equatorial; C14 on C13 axial; C5 on C21 axial,15.7

COCO[C@H]1C[C@@H](Cl)[C@@H](NC(=O)Nc2cncc(C(F)(F)F)c2)S1

conformer,shape,energy above the lowest (kJ/mol)
1,C1-O2-C3-O4 -68°; O2-C3-O4-C5 -66°; C3-O4-C5-C6 169°; C7-C9-N10-C11 -129°; C9-N10-C11-O12 5°; hydrogen bond N10-H···O4 2.27 Å,0.0
2,C1-O2-C3-O4 -69°; O2-C3-O4-C5 -64°; C3-O4-C5-C6 175°; C7-C9-N10-C11 -71°; C9-N10-C11-O12 -9°,4.6
3,C1-O2-C3-O4 -74°; O2-C3-O4-C5 -68°; C3-O4-C5-C6 87°; C7-C9-N10-C11 61°; C9-N10-C11-O12 -139°,6.6
4,C1-O2-C3-O4 -68°; O2-C3-O4-C5 173°; C3-O4-C5-C6 174°; C7-C9-N10-C11 -153°; C9-N10-C11-O12 10°,14.0
5,C1-O2-C3-O4 -68°; O2-C3-O4-C5 177°; C3-O4-C5-C6 174°; C7-C9-N10-C11 -78°; C9-N10-C11-O12 -10°,14.5